Reaction enthalpies from bond strengths (calculated, isolated molecules, 298.15 K, bond dissociation enthalpies in kJ/mol, from a machine-learned potential, ±2 kJ/mol)

C#Cc1ccc(N)[nH]1 + OO (hydrogen peroxide) -> C#Cc1ccc(O)[nH]1 + NO (hydroxylamine): ΔH -86 kJ/mol
  broken: C-N in C#Cc1ccc(N)[nH]1 455, O-O in OO (hydrogen peroxide) 210
  formed: C-O in C#Cc1ccc(O)[nH]1 485, N-O in NO (hydroxylamine) 266